## Binding of pairs of molecules, calculated (gas phase, best geometry found, against the relaxed molecules far apart, from a machine-learned potential, ±0.004 eV)

pair: energy gained on contact (eV), closest contact
C/C=C/C(C)=O with acetaldehyde (CC=O): 0.209, O···H 2.62 Å
N#C/C=C/N with pyridine (c1ccncc1): 0.369, H···N 2.02 Å
C=C(C)[C@@H]1C=N1 with uracil (O=c1cc[nH]c(=O)[nH]1): 0.455, N···H 1.96 Å
NCCCCN with fluoroform (FC(F)F): 0.228, N···H 2.30 Å
acetaldehyde (CC=O) with chlorobenzene (Clc1ccccc1): 0.158, H···C 2.99 Å
indole (c1ccc2[nH]ccc2c1) with glyoxal (O=CC=O): 0.310, C···H 2.94 Å
hydrogen peroxide (OO) with cyclopentadiene (C1=CCC=C1): 0.215, H···C 2.35 Å
ClC/C=C/CCl with ethanol (CCO): 0.239, H···O 2.47 Å
formate (O=C[O-]) with methanol (CO): 0.783, O···H 1.63 Å
C[C@@H](Cl)N(C)C with phenol (Oc1ccccc1): 0.394, N···H 1.87 Å
C/N=N/CF with acetamide (CC(N)=O): 0.275, F···H 2.02 Å
O=C(O)CNF with aniline (Nc1ccccc1): 0.506, H···N 1.78 Å

21
C/C=C/C(C)=O and CC=O, energy gained on contact 0.209 eV
C -3.03 -0.19 0.26
C -1.70 0.48 0.12
C -0.70 0.39 0.99
C 0.59 1.08 0.76
C 1.60 1.01 1.88
O 0.84 1.66 -0.29
H -3.21 -0.86 -0.58
H -3.09 -0.76 1.18
H -3.83 0.55 0.26
H -1.53 1.09 -0.77
H -0.80 -0.20 1.90
H 1.13 1.28 2.83
H 1.94 -0.02 1.96
H 2.44 1.66 1.67
C 0.84 -1.04 -2.16
C 1.98 -1.02 -1.19
O 1.99 -1.61 -0.14
H 1.19 -1.36 -3.14
H 0.46 -0.03 -2.25
H 0.05 -1.71 -1.81
H 2.84 -0.40 -1.49

20
N#C/C=C/N and c1ccncc1, energy gained on contact 0.369 eV
N 3.46 -1.63 3.18
C 2.93 -1.28 2.21
C 2.27 -0.86 1.03
C 2.91 -0.08 0.12
N 2.38 0.36 -1.05
H 1.25 -1.18 0.88
H 3.94 0.21 0.31
H 2.87 1.07 -1.55
H 1.38 0.28 -1.19
C -3.25 0.33 0.04
C -2.95 -0.29 -1.16
C -1.63 -0.32 -1.59
N -0.62 0.22 -0.89
C -0.92 0.81 0.26
C -2.21 0.90 0.77
H -4.26 0.38 0.40
H -3.72 -0.74 -1.77
H -1.36 -0.80 -2.52
H -0.08 1.23 0.81
H -2.39 1.39 1.72

25
C=C(C)[C@@H]1C=N1 and O=c1cc[nH]c(=O)[nH]1, energy gained on contact 0.455 eV
C 1.80 -1.32 -1.43
C 1.86 -1.34 -0.09
C 2.89 -0.59 0.70
C 0.88 -2.09 0.72
C 0.28 -3.33 0.24
N -0.51 -2.37 0.08
H 2.51 -0.75 -2.00
H 1.04 -1.86 -1.97
H 2.40 0.14 1.35
H 3.58 -0.06 0.04
H 3.46 -1.26 1.33
H 0.84 -1.86 1.78
H 0.35 -4.38 0.01
O -2.30 4.35 -0.09
C -2.10 3.16 -0.12
C -2.75 2.20 -1.00
C -2.42 0.90 -0.91
N -1.50 0.43 -0.01
C -0.83 1.25 0.86
O 0.00 0.85 1.65
N -1.18 2.58 0.75
H -3.47 2.56 -1.71
H -2.86 0.14 -1.55
H -1.26 -0.55 0.01
H -0.70 3.20 1.38